## Computed conformers (gas phase, atoms numbered as in the SMILES, hydrogens last, machine-learned potential, ±0.1 kcal/mol)

### CS/C=C\OCc1ccncc1

conformer: shape | energy above the lowest (kcal/mol)
1: C1-S2-C3-C4 161°; C3-C4-O5-C6 -149°; C4-O5-C6-C7 73°; O5-C6-C7-C8 -162° | 0.00
2: C1-S2-C3-C4 162°; C3-C4-O5-C6 -151°; C4-O5-C6-C7 72°; O5-C6-C7-C8 20° | 0.02
3: C1-S2-C3-C4 -164°; C3-C4-O5-C6 152°; C4-O5-C6-C7 -72°; O5-C6-C7-C8 -17° | 0.03
4: C1-S2-C3-C4 53°; C3-C4-O5-C6 153°; C4-O5-C6-C7 -74°; O5-C6-C7-C8 165° | 0.68

### CSCO/C=C/C(=O)O

1: C1-S2-C3-O4 -68°; S2-C3-O4-C5 -77°; C3-O4-C5-C6 2°; C5-C6-C7-O8 1°; C6-C7-O9-H17 180° | 0.00
2: C1-S2-C3-O4 -68°; S2-C3-O4-C5 -77°; C3-O4-C5-C6 2°; C5-C6-C7-O8 180°; C6-C7-O9-H17 -180° | 0.42
3: C1-S2-C3-O4 -65°; S2-C3-O4-C5 -68°; C3-O4-C5-C6 179°; C5-C6-C7-O8 -1°; C6-C7-O9-H17 180° | 0.42
4: C1-S2-C3-O4 -69°; S2-C3-O4-C5 180°; C3-O4-C5-C6 1°; C5-C6-C7-O8 0°; C6-C7-O9-H17 -180° | 0.63
5: C1-S2-C3-O4 70°; S2-C3-O4-C5 -180°; C3-O4-C5-C6 -1°; C5-C6-C7-O8 179°; C6-C7-O9-H17 180° | 0.97